# Enthalpies of homolysis (calculated, gas phase, 298.15 K, some bonds left out, ±0.02 eV)

## O=C(O)OCCl

bond  radicals formed                      enthalpy of homolysis (eV)
C-O   O=[C]OCCl + [OH] (hydroxyl radical)  4.867
C-O   O=[C]O + [O]CCl                      4.238
C-O   [O]C(=O)O + [CH2]Cl                  3.742
C-Cl  [CH2]OC(=O)O + [Cl] (chlorine atom)  3.583
O-H   [O]C(=O)OCCl + [H] (hydrogen atom)   4.831
C-H   O=C(O)O[CH]Cl + [H] (hydrogen atom)  4.303

## CC(C)c1cc([N+](=O)[O-])n[nH]1

bond  radicals formed                                          enthalpy of homolysis (eV)
C-C   [CH3] (methyl radical) + C[CH]c1cc([N+](=O)[O-])n[nH]1   3.353
C-C   C[CH]C (isopropyl radical) + O=[N+]([O-])c1c[c][nH]n1    4.779
C-H   [CH2]C(C)c1cc([N+](=O)[O-])n[nH]1 + [H] (hydrogen atom)  4.412
C-H   C[C](C)c1cc([N+](=O)[O-])n[nH]1 + [H] (hydrogen atom)    3.727
C-H   CC(C)c1[c]c([N+](=O)[O-])n[nH]1 + [H] (hydrogen atom)    5.317
N-H   CC(C)C1=CC([N+](=O)[O-])=N[N]1 + [H] (hydrogen atom)     4.715
C-N   CC(C)c1c[c]n[nH]1 + O=[N+][O-]                           3.236

## CC(C)c1nc(Br)cs1

bond  radicals formed                             enthalpy of homolysis (eV)
C-C   [CH3] (methyl radical) + C[CH]c1nc(Br)cs1   3.248
C-C   C[CH]C (isopropyl radical) + Brc1cs[c]n1    4.513
C-Br  CC(C)c1n[c]cs1 + [Br] (bromine atom)        3.561
C-H   [CH2]C(C)c1nc(Br)cs1 + [H] (hydrogen atom)  4.419
C-H   C[C](C)c1nc(Br)cs1 + [H] (hydrogen atom)    3.576
C-H   CC(C)c1nc(Br)[c]s1 + [H] (hydrogen atom)    5.201

## C#CC1CCC(C(N)=O)C(OC(C)=O)C1

bond  radicals formed                                         enthalpy of homolysis (eV)
C-C   [C]#C + CC(=O)OC1C[CH]CCC1C(N)=O                        5.381
C-C   C#CC1CC[CH]C(OC(C)=O)C1 + N[C]=O                        3.818
C-N   C#CC1CCC([C]=O)C(OC(C)=O)C1 + [NH2] (amino radical)     4.321
C-O   C#CC1C[CH]C(C(N)=O)CC1 + CC([O])=O                      3.962
C-O   C#CC1CCC(C(N)=O)C([O])C1 + C[C]=O (acetyl radical)      4.309
C-C   C#CC1CCC(C(N)=O)C(O[C]=O)C1 + [CH3] (methyl radical)    4.099
C-H   [C]#CC1CCC(C(N)=O)C(OC(C)=O)C1 + [H] (hydrogen atom)    5.786
C-H   C#C[C]1CCC(C(N)=O)C(OC(C)=O)C1 + [H] (hydrogen atom)    3.793
C-H   C#CC1[CH]CC(C(N)=O)C(OC(C)=O)C1 + [H] (hydrogen atom)   4.367
C-H   C#CC1C[CH]C(C(N)=O)C(OC(C)=O)C1 + [H] (hydrogen atom)   4.330
C-H   C#CC1CC[C](C(N)=O)C(OC(C)=O)C1 + [H] (hydrogen atom)    3.972
N-H   C#CC1CCC(C([NH])=O)C(OC(C)=O)C1 + [H] (hydrogen atom)   4.884
C-H   C#CC1CCC(C(N)=O)[C](OC(C)=O)C1 + [H] (hydrogen atom)    4.290
C-H   C#CC1CCC(C(N)=O)C(OC([CH2])=O)C1 + [H] (hydrogen atom)  4.281
C-H   C#CC1[CH]C(OC(C)=O)C(C(N)=O)CC1 + [H] (hydrogen atom)   4.405

## O=C(OCC1CC1)C(O)Br

bond  radicals formed                               enthalpy of homolysis (eV)
C-O   O=[C]C(O)Br + [O]CC1CC1                       4.464
C-C   [CH2]OC(=O)C(O)Br + [CH]1CC1                  4.358
C-C   O=[C]OCC1CC1 + O[CH]Br                        3.875
C-O   O=C([CH]Br)OCC1CC1 + [OH] (hydroxyl radical)  4.014
C-Br  O=C([CH]O)OCC1CC1 + [Br] (bromine atom)       2.437
C-H   O=C(O[CH]C1CC1)C(O)Br + [H] (hydrogen atom)   4.209
C-H   O=C(OC[C]1CC1)C(O)Br + [H] (hydrogen atom)    4.674
C-H   O=C(OCC1[CH]C1)C(O)Br + [H] (hydrogen atom)   4.734
C-H   O=C(OCC1CC1)[C](O)Br + [H] (hydrogen atom)    3.962
O-H   [O]C(Br)C(=O)OCC1CC1 + [H] (hydrogen atom)    4.804